Calculated conformers (gas phase, atoms numbered as in the SMILES, hydrogens last, ±0.4 kJ/mol):

**CCCC[C@@H](Cl)S(C)(=O)=O**

conformer	shape	relative energy (kJ/mol)
1	C1-C2-C3-C4 179°; C2-C3-C4-C5 178°; C3-C4-C5-Cl6 66°; C4-C5-S7-C8 -178°	0.0
2	C1-C2-C3-C4 63°; C2-C3-C4-C5 174°; C3-C4-C5-Cl6 66°; C4-C5-S7-C8 -178°	2.2
3	C1-C2-C3-C4 174°; C2-C3-C4-C5 59°; C3-C4-C5-Cl6 61°; C4-C5-S7-C8 -68°	3.5
4	C1-C2-C3-C4 57°; C2-C3-C4-C5 55°; C3-C4-C5-Cl6 63°; C4-C5-S7-C8 -67°	4.1
5	C1-C2-C3-C4 -174°; C2-C3-C4-C5 -57°; C3-C4-C5-Cl6 175°; C4-C5-S7-C8 -167°	4.2

**O=[N+]([O-])[C@@H]1C[C@@H]2C[C@@H](NO)S[C@@H](SCS)[C@@H]2C1**

conformer	shape	relative energy (kJ/mol)
1	O1-N2-C4-C5 59°; C7-C8-N9-O10 68°; C8-N9-O10-H26 -125°; S11-C12-S13-C14 -67°; C12-S13-C14-S15 -54°	0.0
2	O1-N2-C4-C5 53°; C7-C8-N9-O10 -52°; C8-N9-O10-H26 -123°; S11-C12-S13-C14 -50°; C12-S13-C14-S15 174°; C5 on C6 equatorial; N9 on C8 axial; S13 on C12 axial; C17 on C16 axial	3.9
3	O1-N2-C4-C5 -131°; C7-C8-N9-O10 -74°; C8-N9-O10-H26 125°; S11-C12-S13-C14 -83°; C12-S13-C14-S15 -83°; C5 on C6 axial; N9 on C8 equatorial; S13 on C12 equatorial; C17 on C16 equatorial	4.6
4	O1-N2-C4-C5 -132°; C7-C8-N9-O10 -60°; C8-N9-O10-H26 -124°; S11-C12-S13-C14 -82°; C12-S13-C14-S15 -84°; C5 on C6 axial; N9 on C8 equatorial; S13 on C12 equatorial; C17 on C16 equatorial	6.0
5	O1-N2-C4-C5 62°; C7-C8-N9-O10 -160°; C8-N9-O10-H26 -117°; S11-C12-S13-C14 -78°; C12-S13-C14-S15 -176°; C5 on C6 axial; N9 on C8 equatorial; S13 on C12 equatorial; C17 on C16 equatorial	9.6